## Computed conformers (isolated molecules, atoms numbered as in the SMILES, hydrogens last, from a machine-learned potential, ±0.1 kcal/mol)

### N=C(O)CCF

| conformer | shape | ΔE (kcal/mol) |
| --- | --- | --- |
| 1 | N1-C2-O3-H8 2°; N1-C2-C4-C5 13°; C2-C4-C5-F6 -67° | 0.00 |
| 2 | N1-C2-O3-H8 0°; N1-C2-C4-C5 118°; C2-C4-C5-F6 -179° | 0.43 |
| 3 | N1-C2-O3-H8 174°; N1-C2-C4-C5 -127°; C2-C4-C5-F6 -68° | 4.83 |
| 4 | N1-C2-O3-H8 -175°; N1-C2-C4-C5 -100°; C2-C4-C5-F6 -175° | 7.41 |

12
N=C(O)CCF conformer 1, 0.00 kcal/mol
N -1.50 -0.28 -0.96
C -0.35 0.26 -0.95
O 0.11 0.87 -2.07
C 0.66 0.35 0.15
C 0.39 -0.56 1.33
F -0.76 -0.14 1.99
H -1.73 -0.66 -0.05
H -0.60 0.79 -2.72
H 1.64 0.10 -0.26
H 0.72 1.38 0.49
H 1.21 -0.52 2.04
H 0.23 -1.59 1.01

12
N=C(O)CCF conformer 2, 0.43 kcal/mol
N 0.89 1.62 1.06
C 0.70 0.44 0.62
O 1.76 -0.34 0.33
C -0.59 -0.27 0.34
C -0.71 -0.62 -1.13
F -1.93 -1.26 -1.33
H 0.01 2.08 1.23
H 2.55 0.19 0.52
H -0.63 -1.18 0.93
H -1.43 0.37 0.63
H 0.08 -1.31 -1.43
H -0.69 0.27 -1.75

12
N=C(O)CCF conformer 3, 4.83 kcal/mol
N 1.15 -1.97 -0.15
C 0.89 -0.73 -0.16
O 1.65 0.06 -0.95
C -0.17 -0.02 0.65
C -1.09 0.84 -0.19
F -0.38 1.93 -0.69
H 0.52 -2.45 0.48
H 1.30 0.96 -0.94
H -0.77 -0.76 1.17
H 0.31 0.61 1.39
H -1.91 1.24 0.42
H -1.50 0.30 -1.04

12
N=C(O)CCF conformer 4, 7.41 kcal/mol
N -0.90 -1.15 1.63
C -0.90 -0.49 0.55
O -1.98 0.28 0.29
C 0.21 -0.41 -0.47
C 1.00 0.88 -0.30
F 1.94 0.97 -1.31
H -0.04 -1.67 1.72
H -1.90 0.66 -0.59
H 0.88 -1.26 -0.36
H -0.20 -0.44 -1.48
H 1.53 0.88 0.66
H 0.36 1.75 -0.35

### N=C(O)CF

| conformer | shape | ΔE (kcal/mol) |
| --- | --- | --- |
| 1 | N1-C2-O3-H7 0°; N1-C2-C4-F5 0° | 0.00 |
| 2 | N1-C2-O3-H7 -180°; N1-C2-C4-F5 179° | 2.69 |
| 3 | N1-C2-O3-H7 179°; N1-C2-C4-F5 -179° | 5.89 |
| 4 | N1-C2-O3-H7 -4°; N1-C2-C4-F5 132° | 5.90 |
| 5 | N1-C2-O3-H7 180°; N1-C2-C4-F5 -1° | 7.09 |

9
N=C(O)CF conformer 1, 0.00 kcal/mol
N 1.34 -0.39 -0.70
C 0.12 -0.16 -0.44
O -0.85 -0.36 -1.35
C -0.47 0.34 0.84
F 0.52 0.55 1.77
H 1.91 -0.18 0.11
H -0.41 -0.69 -2.15
H -0.99 1.28 0.67
H -1.18 -0.39 1.24

9
N=C(O)CF conformer 2, 2.69 kcal/mol
N -0.40 -1.36 -0.90
C -0.37 -0.27 -0.26
O -1.42 0.55 -0.07
C 0.93 0.17 0.36
F 0.76 1.40 1.00
H -1.33 -1.54 -1.26
H -1.13 1.31 0.45
H 1.69 0.30 -0.41
H 1.27 -0.55 1.09

9
N=C(O)CF conformer 3, 5.89 kcal/mol
N -0.82 1.24 -0.95
C -0.20 0.19 -0.61
O 0.14 -0.72 -1.53
C 0.21 -0.14 0.81
F 0.88 -1.35 0.86
H -1.00 1.82 -0.14
H 0.60 -1.44 -1.09
H 0.87 0.63 1.20
H -0.68 -0.23 1.45

9
N=C(O)CF conformer 4, 5.90 kcal/mol
N -0.25 -1.47 -0.26
C 0.04 -0.31 0.14
O 0.66 0.06 1.29
C -0.24 0.89 -0.73
F -0.88 1.87 0.00
H 0.05 -2.19 0.38
H 0.81 -0.73 1.83
H -0.88 0.58 -1.55
H 0.69 1.30 -1.10